Addition of bromine to the C=C bond with BrBr by substituent, computed (gas phase, 298.15 K, ±1.7 kJ/mol):

substituent: molecule | product | reaction enthalpy (kJ/mol)
- aminomethyl: CC1=CC1CN | CC1(Br)C(Br)C1CN | -206.0
- methyl: CC1=CC1C | CC1C(Br)C1(C)Br | -203.8
- benzyl: CC1=CC1Cc1ccccc1 | CC1(Br)C(Br)C1Cc1ccccc1 | -202.7
- H: CC1=CC1 | CC1(Br)CC1Br | -202.6
- methoxymethyl: COCC1C=C1C | COCC1C(Br)C1(C)Br | -195.5
- cyanomethyl: CC1=CC1CC#N | CC1(Br)C(Br)C1CC#N | -189.5
- carboxy: CC1=CC1C(=O)O | CC1(Br)C(Br)C1C(=O)O | -178.9
- formyl: CC1=CC1C=O | CC1(Br)C(Br)C1C=O | -177.2